## Calculated bond lengths and angles (gas phase, atoms numbered as in the SMILES, hydrogens last)

### CC(=O)O/C=C/C=N/c1ccc(N)cc1

| bond | length (Å) |
| --- | --- |
| C1-C2 | 1.495 |
| C2=O3 | 1.198 |
| C2-O4 | 1.368 |
| O4-C5 | 1.372 |
| C5=C6 | 1.335 |
| C6-C7 | 1.448 |
| C7=N8 | 1.279 |
| N8-C9 | 1.410 |
| C9:C10 | 1.397 |
| C10:C11 | 1.388 |
| C11:C12 | 1.396 |
| C12-N13 | 1.399 |
| C12:C14 | 1.397 |
| C14:C15 | 1.386 |
| C15:C9 | 1.395 |

| angle | value (degrees) |
| --- | --- |
| C1-C2-O3 | 126.5 |
| C1-C2-O4 | 110.0 |
| O3-C2-O4 | 123.4 |
| C2-O4-C5 | 116.9 |
| O4-C5-C6 | 119.9 |
| C5-C6-C7 | 120.3 |
| C6-C7-N8 | 121.0 |
| C7-N8-C9 | 118.3 |
| N8-C9-C10 | 123.8 |
| N8-C9-C15 | 117.8 |
| C10-C9-C15 | 118.5 |
| C9-C10-C11 | 120.7 |
| C10-C11-C12 | 120.7 |
| C11-C12-N13 | 120.7 |

### CC(=O)O/N=C/C=C/C(=O)O

| bond | length (Å) |
| --- | --- |
| C1-C2 | 1.497 |
| C2=O3 | 1.194 |
| C2-O4 | 1.381 |
| O4-N5 | 1.399 |
| N5=C6 | 1.281 |
| C6-C7 | 1.446 |
| C7=C8 | 1.339 |
| C8-C9 | 1.477 |
| C9=O10 | 1.204 |
| C9-O11 | 1.347 |

| angle | value (degrees) |
| --- | --- |
| C1-C2-O3 | 125.9 |
| C1-C2-O4 | 117.7 |
| O3-C2-O4 | 116.5 |
| C2-O4-N5 | 113.9 |
| O4-N5-C6 | 109.3 |
| N5-C6-C7 | 118.2 |
| C6-C7-C8 | 122.2 |
| C7-C8-C9 | 120.0 |
| C8-C9-O10 | 125.6 |
| C8-C9-O11 | 111.2 |
| O10-C9-O11 | 123.2 |